Computed tautomeric equilibria (isolated molecules, 298.15 K, ±0.3 kcal/mol)

| tautomer A | tautomer B | ΔH (A to B) (kcal/mol) | ΔG (A to B) (kcal/mol) | B at equilibrium (%) |
| --- | --- | --- | --- | --- |
| NC(O)=NS | NC(=O)NS | -13.0 | -13.1 | >99 |
| N=C(O)NS | NC(=O)NS | -15.2 | -15.4 | >99 |
| NC(O)=N[SiH3] | NC(=O)N[SiH3] | -14.1 | -13.8 | >99 |
| N=C(O)N[SiH3] | NC(=O)N[SiH3] | -15.6 | -15.6 | >99 |
| N=C(O)Nc1ccc(F)cc1 | NC(=O)Nc1ccc(F)cc1 | -14.2 | -14.4 | >99 |
| NC(O)=Nc1ccc(F)cc1 | NC(=O)Nc1ccc(F)cc1 | -10.9 | -11.1 | >99 |
| N=C(O)Nc1ccccc1 | NC(=O)Nc1ccccc1 | -15.9 | -15.8 | >99 |
| NC(O)=Nc1ccccc1 | NC(=O)Nc1ccccc1 | -11.2 | -11.4 | >99 |